## Calculated reaction energies (isolated molecules, 298.15 K, ±0.8 kcal/mol)

reaction	type	heat of reaction (kcal/mol)	Gibbs energy of reaction (kcal/mol)
CS(=O)(=O)C(Cl)C(=O)Nc1cccc(CN)c1 + hydrogen chloride (Cl) -> CS(=O)(=O)CC(=O)Nc1cccc(CN)c1 + chlorine (ClCl)	reverse of the chlorination of a saturated carbon	21.4	20.6
CC(=O)Nc1cccc(CN)c1 + dimethyl sulfone (CS(C)(=O)=O) -> CS(=O)(=O)CC(=O)Nc1cccc(CN)c1 + methane (C)	reverse of the exchange of groups with methane	-3.4	-0.2
CS(=O)(=O)CC(=O)Nc1cccc(CN)c1[N+](=O)[O-] + water (O) -> CS(=O)(=O)CC(=O)Nc1cccc(CN)c1 + nitric acid (O[N+](=O)[O-])	reverse of the nitration of the aromatic ring with nitric acid	25.7	23.0
CS(=O)(=O)CC(=O)Nc1ccc(Cl)c(CN)c1 + hydrogen chloride (Cl) -> CS(=O)(=O)CC(=O)Nc1cccc(CN)c1 + chlorine (ClCl)	reverse of the chlorination of the aromatic ring	29.7	28.6
CC(=O)NCN(C)C(=O)C(Cl)OC(C)=O + hydrogen chloride (Cl) -> CC(=O)NCN(C)C(=O)COC(C)=O + chlorine (ClCl)	reverse of the chlorination of a saturated carbon	25.8	25.9
CC(=O)NCN(C)C(=O)CO + acetic acid (CC(=O)O) -> CC(=O)NCN(C)C(=O)COC(C)=O + water (O)	reverse of the hydrolysis of the C(=O)-O bond	-0.4	2.1
CC(=O)NCN(C)C=O + ethyl acetate (CCOC(C)=O) -> CC(=O)NCN(C)C(=O)COC(C)=O + methane (C)	reverse of the exchange of groups with methane	-4.4	-0.5
acetic acid (CC(=O)O) + CC(=O)OCC(=O)N(C)CN -> CC(=O)NCN(C)C(=O)COC(C)=O + water (O)	reverse of the hydrolysis of the C(=O)-N bond	-7.1	-4.6
C=Cc1noc(C(F)(F)F)c1Cl + hydrogen chloride (Cl) -> C=Cc1cc(C(F)(F)F)on1 + chlorine (ClCl)	reverse of the chlorination of the aromatic ring	21.6	21.0
CCc1cc(C(F)(F)F)on1 -> C=Cc1cc(C(F)(F)F)on1 + hydrogen ([H][H])	reverse of the hydrogenation of the C=C bond	29.2	20.9
OCCc1cc(C(F)(F)F)on1 -> C=Cc1cc(C(F)(F)F)on1 + water (O)	reverse of the addition of water to the C=C bond	8.6	-2.8
CC(Cl)c1cc(C(F)(F)F)on1 -> C=Cc1cc(C(F)(F)F)on1 + hydrogen chloride (Cl)	reverse of the addition of hydrogen chloride to the C=C bond	13.3	2.7